Bond dissociation enthalpy by substituent, calculated (isolated molecules, 298.15 K, ±2 kJ/mol)

substituent	molecule	product	bond dissociation enthalpy (kJ/mol)
H	CCc1cccc(C2CC2)c1	CCc1cc[c]c(C2CC2)c1 + [H]	469.9
vinyl	C=CCCc1cccc(C2CC2)c1	C=CCCc1cc[c]c(C2CC2)c1 + [H]	470.0
cyclopropyl	c1cc(CCC2CC2)cc(C2CC2)c1	[c]1ccc(CCC2CC2)cc1C1CC1 + [H]	469.7
tert-butyl	CC(C)(C)CCc1cccc(C2CC2)c1	CC(C)(C)CCc1cc[c]c(C2CC2)c1 + [H]	469.9
benzyl	c1ccc(CCCc2cccc(C3CC3)c2)cc1	[c]1ccc(CCCc2ccccc2)cc1C1CC1 + [H]	471.7
methyl	CCCc1cccc(C2CC2)c1	CCCc1cc[c]c(C2CC2)c1 + [H]	469.8
phenyl	c1ccc(CCc2cccc(C3CC3)c2)cc1	[c]1ccc(CCc2ccccc2)cc1C1CC1 + [H]	468.7
bromo	BrCCc1cccc(C2CC2)c1	BrCCc1cc[c]c(C2CC2)c1 + [H]	472.4

substituent	molecule	product	bond dissociation enthalpy (kJ/mol)
dimethylamino	CN(C)c1ccc2ccc(C=O)nc2c1	CN(C)c1ccc2c[c]c(C=O)nc2c1 + [H]	482.9
trifluoromethyl	O=Cc1ccc2ccc(C(F)(F)F)cc2n1	O=Cc1[c]cc2ccc(C(F)(F)F)cc2n1 + [H]	483.4
nitro	O=Cc1ccc2ccc([N+](=O)[O-])cc2n1	O=Cc1[c]cc2ccc([N+](=O)[O-])cc2n1 + [H]	483.9
acetoxy	CC(=O)Oc1ccc2ccc(C=O)nc2c1	CC(=O)Oc1ccc2c[c]c(C=O)nc2c1 + [H]	483.1
acetyl	CC(=O)c1ccc2ccc(C=O)nc2c1	CC(=O)c1ccc2c[c]c(C=O)nc2c1 + [H]	482.9
carbamoyl	NC(=O)c1ccc2ccc(C=O)nc2c1	NC(=O)c1ccc2c[c]c(C=O)nc2c1 + [H]	483.1
cyclopropyl	O=Cc1ccc2ccc(C3CC3)cc2n1	O=Cc1[c]cc2ccc(C3CC3)cc2n1 + [H]	482.6
hydroxymethyl	O=Cc1ccc2ccc(CO)cc2n1	O=Cc1[c]cc2ccc(CO)cc2n1 + [H]	482.7